**Isomers of C5H11N3O2, calculated (isolated molecules, 298.15 K, ±0.5 kcal/mol)**

| isomer | enthalpy above the lowest of these (kcal/mol) |
| --- | --- |
| CC(=O)N[C@H](N)CC(N)=O | 0.0 |
| CC(=O)NC/C(CN)=N\O | 55.0 |
| CN(C)C/C(=N\O)C(N)=O | 61.6 |